# Reaction enthalpies from bond strengths, computed (isolated molecules, 298.15 K, bond dissociation enthalpies in kcal/mol, ±0.6 kcal/mol)

CC(=O)CC(O)CNC(C)=O + BrBr → Br + CC(=O)NCC(O)CC(=O)CBr
Broken: H-C in CC(=O)CC(O)CNC(C)=O 96.0, Br-Br in BrBr 46.0
Formed: H-Br in Br 87.2, C-Br in CC(=O)NCC(O)CC(=O)CBr 62.9
ΔH = 142.0 - 150.1 = -8.1 kcal/mol

CC(=O)NCC(O)CC(F)(F)F + Cl → CC(=O)NCC(O)Cl + CC(F)(F)F
Broken: C-C in CC(=O)NCC(O)CC(F)(F)F 88.0, Cl-H in Cl 103.0
Formed: C-Cl in CC(=O)NCC(O)Cl 82.9, C-H in CC(F)(F)F 106.1
ΔH = 191.0 - 189.0 = 2.0 kcal/mol

CC(=O)NCC(O)CC1CC1 + C → CC(C)=O + NCC(O)CC1CC1
Broken: C-N in CC(=O)NCC(O)CC1CC1 96.1, C-H in C 104.7
Formed: C-C in CC(C)=O 84.2, N-H in NCC(O)CC1CC1 100.3
ΔH = 200.8 - 184.5 = 16.3 kcal/mol

CC(=O)NCC(O)CF + BrBr → OC(Br)CF + CC(=O)NCBr
Broken: C-C in CC(=O)NCC(O)CF 83.1, Br-Br in BrBr 46.0
Formed: C-Br in OC(Br)CF 67.2, C-Br in CC(=O)NCBr 64.5
ΔH = 129.1 - 131.7 = -2.6 kcal/mol

CC(=O)OCC(O)CC(=O)O + OO → O + CC(=O)OCC(O)(O)CC(=O)O
Broken: H-C in CC(=O)OCC(O)CC(=O)O 92.1, O-O in OO 50.1
Formed: H-O in O 118.6, C-O in CC(=O)OCC(O)(O)CC(=O)O 97.2
ΔH = 142.2 - 215.8 = -73.6 kcal/mol